Electron affinities of radicals, computed (gas phase, 298.15 K, machine-learned potential, ±2 kJ/mol)

radical,anion,electron affinity (kJ/mol)
C=CN1CCC(O)[CH]C1=O,C=CN1CCC(O)[CH-]C1=O,217
[CH2]C(=O)Oc1cocc1Cc1ccccc1,[CH2-]C(=O)Oc1cocc1Cc1ccccc1,217
C=CN1CCC([O])CC1=O,C=CN1CCC([O-])CC1=O,246
CCNS(=O)(=O)[CH]C(F)(F)F,CCNS(=O)(=O)[CH-]C(F)(F)F,293
CC[N]S(=O)(=O)CC(F)(F)F,CC[N-]S(=O)(=O)CC(F)(F)F,323